Tautomeric equilibria, calculated (gas phase, 298.15 K, ±0.014 eV)

tautomer A,tautomer B,ΔH (A to B) (eV),ΔG (A to B) (eV)
CC(C)CC(=O)CC=O,CC(C)CC(O)=CC=O,-0.206,-0.155
CC(C)CC(=O)C=CO,CC(C)CC(O)=CC=O,0.002,0.003
CC(C)C=C(O)C=CO,CC(C)CC(O)=CC=O,-0.717,-0.693
CC(C)C=C(O)CC=O,CC(C)CC(O)=CC=O,-0.593,-0.548
C=C(O)CB(O)O,CC(O)=CB(O)O,-0.317,-0.315
CC(=O)CB(O)O,CC(O)=CB(O)O,0.281,0.304
C=C(O)CBr,CC(O)=CBr,-0.152,-0.151
CC(=O)CBr,CC(O)=CBr,0.285,0.328
CC(=O)CC#N,CC(O)=CC#N,0.117,0.148
C=C(O)CC#N,CC(O)=CC#N,-0.335,-0.334
CC(=O)CC(N)=O,CC(O)=CC(N)=O,-0.058,-0.052
CC(=O)CC(=N)O,CC(O)=CC(N)=O,-0.605,-0.618
C=C(O)C=C(N)O,CC(O)=CC(N)=O,-1.272,-1.300
CC(=O)C=C(N)O,CC(O)=CC(N)=O,-0.217,-0.236
(2-oxopropyl)cyclobutane (CC(=O)CC1CCC1),CC(O)=CC1CCC1,0.467,0.489
C=C(O)CC1CCC1,CC(O)=CC1CCC1,-0.035,-0.044
CC(=O)CCCl,CC(O)=CCCl,0.415,0.458
C=C(O)CCCl,CC(O)=CCCl,-0.089,-0.092
C=C(O)CCO,CC(O)=CCO,-0.109,-0.113
CC(=O)CCO,CC(O)=CCO,0.440,0.469